Reaction enthalpies from bond strengths (calculated, gas phase, 298.15 K, bond dissociation enthalpies in kcal/mol, machine-learned potential, ±0.6 kcal/mol):

CC(C)(CC(F)(F)F)C1CC1 + hydrogen ([H][H]) -> cyclopropane (C1CC1) + CC(C)CC(F)(F)F; broken C-C in CC(C)(CC(F)(F)F)C1CC1 92.6, H-H in hydrogen ([H][H]) 104.1; formed C-H in cyclopropane (C1CC1) 108.7, C-H in CC(C)CC(F)(F)F 96.1; ΔH 196.7 - 204.8 = -8.1 kcal/mol

CC(=O)OCNC(=O)OCc1ccccc1 + chloromethane (CCl) -> CC(=O)OCc1ccccc1 + CC(=O)OCNCl; broken C-N in CC(=O)OCNC(=O)OCc1ccccc1 104.1, C-Cl in chloromethane (CCl) 83.6; formed C-C in CC(=O)OCc1ccccc1 94.1, N-Cl in CC(=O)OCNCl 62.0; ΔH 187.7 - 156.1 = 31.6 kcal/mol